## Conformers (calculated, isolated molecules, atoms numbered as in the SMILES, hydrogens last, ±0.4 kJ/mol)

### COC(=O)C(=O)CO

conformer: shape | ΔE (kJ/mol)
1: C1-O2-C3-O4 0°; O2-C3-C5-O6 -2°; C3-C5-C7-O8 -180°; C5-C7-O8-H14 -1°; hydrogen bond O8-H···O6 2.07 Å | 0.00
2: C1-O2-C3-O4 0°; O2-C3-C5-O6 -180°; C3-C5-C7-O8 -179°; C5-C7-O8-H14 -1°; hydrogen bond O8-H···O6 2.06 Å | 4.92
3: C1-O2-C3-O4 0°; O2-C3-C5-O6 -22°; C3-C5-C7-O8 -42°; C5-C7-O8-H14 66°; hydrogen bond O8-H···O4 2.14 Å | 7.58

### NC(=O)N1CCN(Cl)CC1

1: H11-N1-C2-O3 -145°; N1-C2-N4-C5 173° | 0.00
2: H11-N1-C2-O3 145°; N1-C2-N4-C5 4° | 1.70
3: H11-N1-C2-O3 146°; N1-C2-N4-C5 -29° | 5.31
4: H11-N1-C2-O3 12°; N1-C2-N4-C5 6° | 7.14
5: H11-N1-C2-O3 146°; N1-C2-N4-C5 179° | 25.54